**Geometry and vibrations, calculated (isolated molecules, Å, at the energy minimum)**

CO/C(CC(F)F)=N/CC1CC1, C8H13F2NO:

Harmonic vibrations (cm^-1): 19, 39, 58, 93, 107, 116, 186, 202, 217, 291, 305, 343, 363, 450, 468, 539, 562, 626, 711, 783, 810, 815, 862, 882, 907, 997, 1018, 1052, 1055, 1078, 1084, 1103, 1114, 1139, 1146, 1153, 1185, 1204, 1225, 1236, 1239, 1289, 1299, 1338, 1401, 1411, 1415, 1432, 1459, 1474, 1480, 1490, 1493, 1509, 1516, 1752, 2999, 3049, 3056, 3087, 3116, 3134, 3148, 3150, 3153, 3163, 3170, 3236, 3247
Zero-point energy: 5.657 eV
Entropy at 298.15 K (vibrations below 60 cm^-1 counted as 60): 474.3 J/(mol K)
Rotational constants (GHz): 1.348, 0.519, 0.422

25
C8H13F2NO
C 2.4779 1.2440 0.1172
O 1.3513 1.8098 -0.5504
C 0.1854 1.1449 -0.3850
C -0.8935 1.8160 -1.1893
C -0.7087 1.5588 -2.6638
F -1.6860 2.1942 -3.3607
F -0.8373 0.2290 -2.9213
N 0.1150 0.1165 0.3421
C -1.1543 -0.5859 0.4659
C -0.9899 -1.8549 1.2651
C 0.2692 -2.6607 1.1600
C -0.0431 -1.9059 2.4257
H 3.3144 1.8882 -0.1304
H 2.3121 1.2214 1.1917
H 2.6545 0.2283 -0.2302
H -0.8389 2.8914 -1.0289
H -1.8802 1.4612 -0.9033
H 0.2553 1.8844 -3.0487
H -1.5532 -0.8345 -0.5212
H -1.8863 0.0557 0.9678
H -1.9082 -2.4168 1.3726
H 1.0545 -2.2585 0.5386
H 0.1858 -3.7365 1.1733
H 0.5418 -1.0191 2.6165
H -0.3378 -2.4710 3.2966

CO/C(CC(F)F)=N/CN, C5H10F2N2O:

Harmonic vibrations (cm^-1): 15, 66, 71, 106, 144, 185, 221, 240, 318, 339, 392, 451, 470, 508, 562, 632, 700, 827, 889, 899, 946, 1007, 1097, 1100, 1115, 1136, 1147, 1186, 1225, 1234, 1248, 1302, 1338, 1389, 1401, 1408, 1429, 1472, 1479, 1490, 1509, 1531, 1676, 1738, 3049, 3061, 3093, 3108, 3123, 3142, 3160, 3172, 3509, 3593
Zero-point energy: 4.442 eV
Entropy at 298.15 K (vibrations below 60 cm^-1 counted as 60): 436.5 J/(mol K)
Rotational constants (GHz): 1.435, 1.019, 0.695

20
C5H10F2N2O
C 0.3874 -2.6766 0.4055
O 1.1058 -1.4524 0.2578
C 0.4134 -0.4336 -0.3027
C 1.2954 0.7866 -0.3268
C 1.4506 1.3613 1.0584
F 2.2856 2.4291 1.0162
F 0.2462 1.8188 1.5066
N -0.7836 -0.5906 -0.6749
C -1.5557 0.5274 -1.2080
N -2.4559 1.1135 -0.2411
H 1.0864 -3.3660 0.8657
H -0.4860 -2.5312 1.0363
H 0.0611 -3.0450 -0.5637
H 2.2839 0.4974 -0.6788
H 0.9038 1.5682 -0.9708
H 1.8317 0.6532 1.7904
H -0.9261 1.3243 -1.6067
H -2.1484 0.1357 -2.0315
H -3.0698 0.4002 0.1294
H -1.9255 1.4796 0.5388